**Calculated geometry and vibrations (gas phase, Å, at the energy minimum)**

COC(=O)[C@@H]1COC(=O)[C@@H]1F, C6H7FO4

Frequencies (harmonic, cm-1): 49, 67, 99, 144, 157, 191, 223, 251, 317, 342, 420, 543, 573, 688, 735, 751, 800, 890, 900, 956, 1000, 1059, 1067, 1111, 1148, 1186, 1207, 1218, 1233, 1258, 1285, 1318, 1360, 1384, 1419, 1482, 1498, 1508, 1532, 1805, 1864, 3070, 3071, 3101, 3156, 3157, 3168, 3188
Zero-point energy: 352.6 kJ/mol
Entropy at 298.15 K (vibrations below 60 cm^-1 counted as 60): 423.7 J/(mol K)
Rotational constants (GHz): 2.514, 0.711, 0.618

18
COC(=O)[C@@H]1COC(=O)[C@@H]1F C6H7FO4
C 0.3925 -0.8799 -0.3755
C -1.3032 1.8937 1.4423
C -1.1540 -0.3952 1.5831
H 2.1789 -2.1186 -1.8733
O -0.1086 -1.9595 -0.5446
H 0.3466 2.1368 0.0206
H -0.8800 -1.0586 2.3956
O -1.6797 0.8137 2.1624
H 0.9005 -1.4061 -2.8750
F -1.2675 1.2818 -0.8265
C 0.0306 0.0652 0.7398
O 1.3549 -0.3590 -1.1410
H -1.9183 -0.8628 0.9673
H 2.4992 -0.6133 -2.7806
H 0.9096 0.2116 1.3705
C -0.4341 1.4272 0.2709
C 1.7559 -1.1883 -2.2420
O -1.6234 3.0114 1.7058

CCc1cnc2cc(SC)c3cccc(C(C)(C)C)c3c2n1, C19H22N2S

Frequencies (harmonic, cm-1): 26, 39, 50, 66, 94, 111, 125, 137, 149, 166, 175, 195, 217, 228, 238, 268, 274, 297, 314, 323, 347, 359, 365, 396, 420, 424, 433, 452, 473, 524, 540, 549, 553, 567, 600, 654, 670, 687, 732, 750, 760, 782, 792, 805, 822, 842, 866, 878, 916, 929, 937, 938, 953, 961, 975, 990, 992, 993, 1017, 1047, 1054, 1056, 1089, 1100, 1144, 1160, 1188, 1201, 1218, 1236, 1241, 1250, 1276, 1290, 1307, 1308, 1330, 1356, 1366, 1385, 1387, 1396, 1410, 1414, 1425, 1430, 1474, 1476, 1480, 1489, 1492, 1494, 1502, 1505, 1508, 1511, 1520, 1529, 1539, 1546, 1589, 1613, 1639, 1643, 3025, 3032, 3036, 3040, 3046, 3049, 3088, 3093, 3094, 3109, 3116, 3120, 3126, 3139, 3149, 3162, 3184, 3190, 3194, 3209, 3229, 3244
Zero-point energy: 965.5 kJ/mol
Entropy at 298.15 K (vibrations below 60 cm^-1 counted as 60): 618.8 J/(mol K)
Rotational constants (GHz): 0.343, 0.227, 0.149

44
CCc1cnc2cc(SC)c3cccc(C(C)(C)C)c3c2n1 C19H22N2S
H -1.4724 -3.9066 -1.8834
H -1.1939 -1.0103 -3.5706
C -0.9865 -1.9638 -1.1195
C 0.0397 -2.6956 -0.2412
H -2.0680 -2.6294 -2.9218
C 0.8581 1.5489 -2.9413
H -0.1844 0.8922 -4.6820
C -0.0047 0.7370 -3.6277
C 1.0493 1.3658 -1.5614
C 3.9297 4.1980 -0.6629
H -1.5716 -1.8808 3.0553
H -0.3423 -3.0375 -2.9229
H 0.7764 0.5843 4.3528
C 0.4098 0.4163 0.5995
C 0.6600 0.5681 3.2756
H 0.3171 -2.1520 0.6516
C -0.5999 -0.3410 -2.9725
H 0.9426 -2.8969 -0.8202
H 4.5035 4.9265 -1.2304
H -1.0235 -1.0499 4.5091
H 4.6138 3.5134 -0.1670
C -0.3658 -0.1843 2.6795
C 2.1854 2.1287 0.4634
H -2.2935 -1.1692 0.4400
C -0.4287 -0.6092 -1.6201
C -2.7144 -0.1184 3.5380
C -2.3498 -1.8097 -0.4307
H -3.4667 -0.6538 4.1148
N 1.5004 1.2944 2.5676
H -2.7126 -2.7938 -0.1259
H -3.0955 0.0309 2.5287
N -0.4717 -0.2524 1.3630
C 0.3312 0.3512 -0.8587
H 2.8952 2.7252 1.0136
H -0.3780 -3.6550 0.0681
C 2.0044 2.2252 -0.8771
H 3.3158 4.7171 0.0692
H -2.5687 0.8614 3.9922
H 1.3808 2.3398 -3.4581
C -1.2277 -2.9282 -2.2966
C -1.4014 -0.8985 3.4970
C 1.3617 1.2543 1.2235
S 2.9176 3.3491 -1.8756
H -3.0709 -1.3914 -1.1350

CC(C)c1nccnn1, C6H9N3

Frequencies (harmonic, cm-1): 37, 116, 211, 227, 268, 273, 307, 373, 476, 569, 616, 644, 803, 835, 882, 914, 939, 981, 1005, 1007, 1069, 1093, 1108, 1138, 1161, 1208, 1302, 1342, 1357, 1400, 1415, 1424, 1452, 1495, 1499, 1510, 1524, 1575, 1600, 3038, 3040, 3082, 3117, 3119, 3122, 3128, 3175, 3207
Zero-point energy: 389.9 kJ/mol
Entropy at 298.15 K (vibrations below 60 cm^-1 counted as 60): 375.8 J/(mol K)
Rotational constants (GHz): 3.547, 1.180, 1.091

18
CC(C)c1nccnn1 C6H9N3
H -1.7324 -1.8366 -0.2093
N 2.5999 -0.9212 -0.5924
C -1.9090 -0.8615 0.2435
H -0.0446 1.3839 2.1222
C 0.4834 -0.2418 -0.0134
H 3.3665 -0.0965 -2.3030
N 0.3352 0.5855 -1.0642
C 1.3667 0.6389 -1.8849
C -0.9268 1.0142 1.6005
H -1.7399 0.9315 2.3205
N 1.5629 -0.9830 0.2437
H -1.2098 1.7429 0.8417
C 2.5098 -0.1224 -1.6454
C -0.6610 -0.3431 0.9538
H -0.3536 -1.0564 1.7176
H -2.7288 -0.9586 0.9542
H 1.2933 1.2914 -2.7457
H -2.2116 -0.1670 -0.5393

CS(=O)(=O)/C(=C/n1nnc(F)n1)c1nnco1, C6H5FN6O3S

Frequencies (harmonic, cm-1): 35, 49, 54, 77, 82, 111, 148, 181, 201, 242, 270, 297, 317, 321, 374, 422, 490, 491, 536, 610, 652, 667, 690, 697, 746, 752, 775, 849, 864, 935, 950, 968, 983, 986, 997, 1012, 1030, 1111, 1137, 1182, 1205, 1244, 1263, 1308, 1359, 1388, 1398, 1436, 1455, 1459, 1465, 1552, 1585, 1618, 1734, 3059, 3167, 3179, 3226, 3302
Zero-point energy: 363.0 kJ/mol
Entropy at 298.15 K (vibrations below 60 cm^-1 counted as 60): 513.3 J/(mol K)
Rotational constants (GHz): 0.680, 0.321, 0.239

22
CS(=O)(=O)/C(=C/n1nnc(F)n1)c1nnco1 C6H5FN6O3S
N 2.9388 -2.4798 1.6743
C 3.1564 -1.7862 0.5402
N -0.1715 0.6724 -1.9721
H -3.1188 -1.0309 -0.5050
N 2.1630 -1.0199 0.1596
N 0.6935 1.5231 -2.6686
O 1.1281 1.6936 -0.5091
C 1.4211 2.0847 -1.7690
C -0.5187 0.1563 0.4093
S -2.1781 0.6955 0.7728
O -2.1643 2.1220 0.6863
C -3.1063 0.0525 -0.5769
H -0.5495 -1.1356 2.0785
F 4.2680 -1.8744 -0.1219
N 1.7384 -2.1453 2.0476
H -2.6492 0.3853 -1.5053
H -4.1086 0.4612 -0.4654
C 0.0086 -0.7435 1.2408
H 2.2038 2.8077 -1.9046
C 0.1349 0.8033 -0.7264
N 1.2915 -1.2744 1.1394
O -2.5814 0.0326 1.9756

CS(=O)(=O)/C(=C\n1nnc(F)n1)c1nnco1, C6H5FN6O3S

Frequencies (harmonic, cm-1): 32, 52, 58, 83, 96, 122, 158, 181, 215, 241, 264, 286, 308, 341, 362, 408, 460, 492, 537, 574, 647, 653, 684, 711, 740, 749, 787, 822, 859, 899, 934, 966, 983, 988, 999, 1019, 1052, 1104, 1134, 1189, 1240, 1253, 1269, 1337, 1352, 1362, 1399, 1436, 1445, 1457, 1468, 1551, 1591, 1615, 1694, 3058, 3162, 3185, 3211, 3304
Zero-point energy: 362.3 kJ/mol
Entropy at 298.15 K (vibrations below 60 cm^-1 counted as 60): 511.0 J/(mol K)
Rotational constants (GHz): 0.874, 0.270, 0.225

22
CS(=O)(=O)/C(=C\n1nnc(F)n1)c1nnco1 C6H5FN6O3S
C 0.1475 -1.2942 -0.1405
N -3.0989 -1.6152 -1.2783
O 1.9081 1.1804 1.6759
N -1.1713 -2.7287 -1.5292
S -0.0435 1.4127 -0.8011
C 3.1231 0.9662 2.2327
C 1.8101 0.1316 0.8254
H -0.7550 2.3115 1.2397
C -2.4472 -2.6561 -1.8267
O 1.0705 2.3052 -0.8597
N 3.7112 -0.0899 1.7957
C 0.5874 -0.0431 0.0432
O -0.6825 0.9727 -1.9984
H 3.4770 1.6719 2.9606
H 0.7111 -2.1425 0.2215
F -3.0447 -3.5292 -2.5787
H -2.0423 1.3469 0.4173
H -1.6090 2.9805 -0.1806
N -2.1920 -0.9710 -0.6004
N 2.8382 -0.6475 0.8558
N -1.0534 -1.6358 -0.7729
C -1.2444 2.0737 0.2988

COc1cc2ccc(N(C)C)cc2o1, C11H13NO2

Frequencies (harmonic, cm-1): 40, 63, 119, 145, 158, 180, 213, 218, 246, 267, 324, 338, 384, 403, 444, 476, 504, 577, 597, 640, 673, 691, 731, 743, 755, 810, 839, 857, 925, 944, 977, 993, 1083, 1093, 1130, 1139, 1161, 1169, 1179, 1189, 1226, 1239, 1254, 1277, 1332, 1360, 1379, 1390, 1447, 1472, 1481, 1485, 1497, 1502, 1502, 1516, 1518, 1534, 1545, 1629, 1662, 1684, 2973, 2984, 3033, 3089, 3095, 3104, 3133, 3141, 3173, 3190, 3228, 3239, 3275
Zero-point energy: 586.2 kJ/mol
Entropy at 298.15 K (vibrations below 60 cm^-1 counted as 60): 466.5 J/(mol K)
Rotational constants (GHz): 2.235, 0.337, 0.295

27
COc1cc2ccc(N(C)C)cc2o1 C11H13NO2
H 2.9137 2.8450 3.3398
H -2.7988 -3.3454 -2.2136
H 3.0900 0.9103 1.7314
O 1.6082 3.4337 1.8440
C 2.1232 1.0779 1.2941
C 1.4049 2.2272 1.3230
H 3.6779 3.3836 1.8225
C 1.3833 -1.1817 0.1509
C 1.3007 0.1499 0.5508
C -0.8173 -1.0050 -0.9183
C 0.1498 0.8522 0.2027
H -2.0792 -3.4026 -0.5925
C 2.8540 3.5562 2.5155
H -2.9727 0.0863 -2.1843
C -1.9435 -3.0380 -1.6181
N -1.8279 -1.5939 -1.6856
H -1.7723 0.9494 -0.7178
H -1.0640 -3.5182 -2.0403
C -0.9151 0.3324 -0.5053
C -3.0955 -0.8965 -1.7336
H -3.5498 -0.7685 -0.7423
H -3.7799 -1.4616 -2.3602
O 0.2123 2.1381 0.6798
H 2.2457 -1.7862 0.3953
H 2.8939 4.5700 2.8959
C 0.3365 -1.7414 -0.5669
H 0.4217 -2.7733 -0.8671